# Heats of reaction, computed (gas phase, 298.15 K, machine-learned potential, ±0.6 kcal/mol)

| reaction | heat of reaction (kcal/mol) |
| --- | --- |
| CS(=O)(=O)C(N)C(=O)O → CS(=O)(=O)CN + carbon dioxide, O=C=O | -8.6 |
| C#CCOC(=O)C(N)C=C + methane, C → C#CCOC=O + C=CC(C)N | 8.2 |
| CC(=O)NCC(=O)C(C=O)C(C)C1CCC1 + chlorine, ClCl → CC(=O)NCC(=O)C(Cl)(C=O)C(C)C1CCC1 + hydrogen chloride, Cl | -24.9 |